Relaxed molecules, calculated positions (Å). Atoms in the order of the SMILES, hydrogens last

{"atoms": ["S", "N", "C", "C", "C", "Br", "H", "H", "H", "H"],
 "positions": [[2.335, -0.462, -0.903], [1.143, -1.361, -0.096], [0.039, -0.78, 0.217], [-0.329, 0.601, -0.04], [-1.487, 1.169, 0.309], [-2.879, 0.281, 1.204], [3.198, -1.479, -0.961], [-0.683, -1.406, 0.729], [0.383, 1.236, -0.555], [-1.719, 2.201, 0.098]]}

Bonds of each atom but hydrogen, with their lengths:
S1: N2 1.697, H7 1.335
N2: S1 1.697, C3 1.286
C3: N2 1.286, C4 1.452, H8 1.084
C4: C3 1.452, C5 1.336, H9 1.084
C5: C4 1.336, Br6 1.878, H10 1.079
Br6: C5 1.878

Double bonds: N2=C3, C4=C5

SMILES: S/N=C\C=C/Br

{"atoms": ["C", "S", "O", "C", "C", "C", "C", "C", "N", "H", "H", "H", "H", "H", "H", "H", "H", "H", "H", "H", "H", "H"],
 "positions": [[0.321, 2.108, 2.122], [0.192, 0.336, 1.859], [1.56, -0.22, 2.043], [-0.098, 0.425, 0.095], [-1.461, 0.957, -0.388], [-1.45, -0.152, -1.463], [-0.393, -0.911, -0.626], [0.761, -1.595, -1.332], [1.763, -2.189, -0.459], [1.143, 2.487, 1.516], [0.531, 2.262, 3.177], [-0.621, 2.583, 1.854], [0.755, 0.943, -0.351], [-1.505, 1.994, -0.714], [-2.236, 0.78, 0.359], [-1.018, 0.206, -2.398], [-2.388, -0.66, -1.673], [-0.882, -1.605, 0.065], [1.254, -0.862, -1.977], [0.37, -2.373, -1.992], [1.368, -2.982, 0.029], [2.034, -1.53, 0.264]]}

Bonds of each atom but hydrogen, with their lengths:
C1: S2 1.796, H10 1.089, H11 1.087, H12 1.088
S2: C1 1.796, O3 1.488, C4 1.790
O3: S2 1.488
C4: S2 1.790, C5 1.541, C7 1.547, H13 1.093
C5: C4 1.541, C6 1.545, H14 1.088, H15 1.091
C6: C5 1.545, C7 1.547, H16 1.090, H17 1.087
C7: C4 1.547, C6 1.547, C8 1.516, H18 1.095
C8: C7 1.516, N9 1.456, H19 1.094, H20 1.093
N9: C8 1.456, H21 1.011, H22 1.015

Double bond: S2=O3

SMILES: C[S@](=O)[C@@H]1CC[C@H]1CN

{"atoms": ["N", "C", "C", "O", "C", "O", "O", "C", "C", "C", "C", "C", "C", "H", "H", "H", "H", "H"],
 "positions": [[5.002, 2.093, -0.31], [4.135, 1.546, 0.225], [3.072, 0.853, 0.969], [3.223, 0.491, 2.103], [1.791, 0.648, 0.157], [1.708, 1.009, -0.981], [0.869, 0.037, 0.898], [-0.372, -0.242, 0.305], [-1.15, 0.769, -0.233], [-2.399, 0.438, -0.746], [-2.849, -0.878, -0.711], [-2.05, -1.873, -0.159], [-0.798, -1.557, 0.356], [-0.789, 1.786, -0.257], [-3.018, 1.212, -1.174], [-3.82, -1.126, -1.112], [-2.398, -2.894, -0.126], [-0.158, -2.309, 0.796]]}

Bonds of each atom but hydrogen, with their lengths:
N1: C2 1.156
C2: N1 1.156, C3 1.471
C3: C2 1.471, O4 1.200, C5 1.530
O4: C3 1.200
C5: C3 1.530, O6 1.197, O7 1.331
O6: C5 1.197
O7: C5 1.331, C8 1.403
C8: O7 1.403, C9 1.385, C13 1.383
C9: C8 1.385, C10 1.390, H14 1.079
C10: C9 1.390, C11 1.391, H15 1.080
C11: C10 1.391, C12 1.390, H16 1.079
C12: C11 1.390, C13 1.390, H17 1.079
C13: C8 1.383, C12 1.390, H18 1.081

Double bonds: C3=O4, C5=O6
Triple bond: N1#C2
Aromatic bonds: C8:C9, C8:C13, C9:C10, C10:C11, C11:C12, C12:C13

SMILES: N#CC(=O)C(=O)Oc1ccccc1